## Conformers, calculated (isolated molecules, atoms numbered as in the SMILES, hydrogens last, ±0.1 kcal/mol)

### C[C@@](CC(=O)Oc1nnon1)(NC(=O)CN)[C@H]1CC[C@H](C)CC1

conformer: shape | ΔE (kcal/mol)
- 1: C1-C2-C3-C4 65°; C2-C3-C4-O5 -90°; C3-C4-O6-C7 -171°; C4-O6-C7-N8 134°; C1-C2-N12-C13 -46°; C2 on C17 equatorial; C21 on C20 equatorial; hydrogen bond N12-H···N16 2.12 Å | 0.00
- 2: C1-C2-C3-C4 -174°; C2-C3-C4-O5 -32°; C3-C4-O6-C7 -177°; C4-O6-C7-N8 78°; C1-C2-N12-C13 -64°; C2 on C17 equatorial; C21 on C20 equatorial | 0.77
- 3: C1-C2-C3-C4 64°; C2-C3-C4-O5 107°; C3-C4-O6-C7 179°; C4-O6-C7-N8 69°; C1-C2-N12-C13 -52°; C2 on C17 equatorial; C21 on C20 equatorial; hydrogen bond N12-H···N16 2.12 Å | 1.33
- 4: C1-C2-C3-C4 73°; C2-C3-C4-O5 -19°; C3-C4-O6-C7 177°; C4-O6-C7-N8 -79°; C1-C2-N12-C13 -145°; C2 on C17 equatorial; C21 on C20 equatorial | 2.11
- 5: C1-C2-C3-C4 168°; C2-C3-C4-O5 -53°; C3-C4-O6-C7 3°; C4-O6-C7-N8 76°; C1-C2-N12-C13 -69°; C2 on C17 equatorial; C21 on C20 equatorial; hydrogen bond N12-H···N16 2.13 Å | 3.30

### CC(=O)N(/C=N/O)c1cc(CO)n(C#Cc2nnns2)n1

- 1: C1-C2-N4-C5 176°; C2-N4-C5-N6 176°; C5-N6-O7-H26 176°; C2-N4-C8-C9 122°; C9-C10-C11-O12 113° | 0.00
- 2: C1-C2-N4-C5 176°; C2-N4-C5-N6 175°; C5-N6-O7-H26 177°; C2-N4-C8-C9 118°; C9-C10-C11-O12 10° | 0.08
- 3: C1-C2-N4-C5 -10°; C2-N4-C5-N6 -42°; C5-N6-O7-H26 176°; C2-N4-C8-C9 -19°; C9-C10-C11-O12 113° | 0.84
- 4: C1-C2-N4-C5 11°; C2-N4-C5-N6 42°; C5-N6-O7-H26 -176°; C2-N4-C8-C9 19°; C9-C10-C11-O12 14° | 1.43

### O=C(O)/C=C\COO

- 1: O1-C2-O3-H9 0°; O1-C2-C4-C5 -1°; C4-C5-C6-O7 176°; C5-C6-O7-O8 65°; C6-O7-O8-H14 109° | 0.00
- 2: O1-C2-O3-H9 0°; O1-C2-C4-C5 -1°; C4-C5-C6-O7 175°; C5-C6-O7-O8 69°; C6-O7-O8-H14 -172° | 0.54
- 3: O1-C2-O3-H9 0°; O1-C2-C4-C5 1°; C4-C5-C6-O7 -174°; C5-C6-O7-O8 -70°; C6-O7-O8-H14 151° | 0.55
- 4: O1-C2-O3-H9 0°; O1-C2-C4-C5 -1°; C4-C5-C6-O7 -176°; C5-C6-O7-O8 -176°; C6-O7-O8-H14 -112° | 0.98

14
O=C(O)/C=C\COO conformer 1, 0.00 kcal/mol
O -0.973 -1.681 -0.823
C 0.146 -1.873 -0.409
O 0.790 -3.045 -0.582
C 0.968 -0.900 0.324
C 0.532 0.337 0.586
C -0.796 0.912 0.200
O -0.952 2.225 0.711
O 0.051 3.036 0.043
H 0.180 -3.617 -1.065
H 1.945 -1.224 0.646
H 1.180 1.013 1.129
H -1.617 0.351 0.647
H -0.938 0.900 -0.881
H -0.516 3.566 -0.528

14
O=C(O)/C=C\COO conformer 2, 0.54 kcal/mol
O 1.634 -0.133 1.416
C 0.528 -0.347 1.852
O 0.297 -0.563 3.164
C -0.709 -0.412 1.061
C -0.714 -0.213 -0.261
C 0.476 0.087 -1.122
O 0.122 0.123 -2.489
O -0.697 1.329 -2.610
H 1.155 -0.503 3.601
H -1.622 -0.629 1.594
H -1.654 -0.270 -0.793
H 1.223 -0.702 -1.058
H 0.957 1.022 -0.834
H -0.997 1.213 -3.518

14
O=C(O)/C=C\COO conformer 3, 0.55 kcal/mol
O -0.071 -1.652 1.413
C -0.410 -0.568 1.823
O -0.896 -0.385 3.068
C -0.354 0.692 1.069
C 0.084 0.742 -0.194
C 0.576 -0.411 -1.014
O 1.094 0.022 -2.256
O -0.080 0.466 -3.005
H -0.900 -1.255 3.486
H -0.685 1.585 1.577
H 0.097 1.699 -0.700
H 1.413 -0.915 -0.534
H -0.207 -1.154 -1.173
H 0.338 1.133 -3.560

14
O=C(O)/C=C\COO conformer 4, 0.98 kcal/mol
O -0.744 -1.383 -1.258
C -0.360 -0.411 -1.863
O -0.490 -0.289 -3.199
C 0.294 0.764 -1.269
C 0.508 0.867 0.047
C 0.138 -0.140 1.086
O 0.492 0.469 2.323
O 0.227 -0.526 3.339
H -0.920 -1.098 -3.502
H 0.601 1.550 -1.942
H 1.001 1.756 0.422
H -0.926 -0.377 1.063
H 0.691 -1.071 0.957
H -0.513 -0.112 3.795

### COC(=O)C(=O)N(C(=O)N1CNC[C@@H]2NCC[C@@H]21)c1nn[nH]n1

- 1: C1-O2-C3-O4 3°; O2-C3-C5-O6 -53°; C3-C5-N7-C8 175°; C5-N7-C8-O9 118°; N7-C8-N10-C11 -178° | 0.00
- 2: C1-O2-C3-O4 -3°; O2-C3-C5-O6 47°; C3-C5-N7-C8 33°; C5-N7-C8-O9 32°; N7-C8-N10-C11 14° | 0.44
- 3: C1-O2-C3-O4 -2°; O2-C3-C5-O6 126°; C3-C5-N7-C8 -175°; C5-N7-C8-O9 116°; N7-C8-N10-C11 -7° | 0.47
- 4: C1-O2-C3-O4 -170°; O2-C3-C5-O6 57°; C3-C5-N7-C8 32°; C5-N7-C8-O9 36°; N7-C8-N10-C11 -168° | 3.16

### COC(=O)C(=O)N(C(=O)N1CNC[C@@H]2NCC[C@H]21)c1nn[nH]n1

- 1: C1-O2-C3-O4 -6°; O2-C3-C5-O6 128°; C3-C5-N7-C8 -177°; C5-N7-C8-O9 114°; N7-C8-N10-C11 163° | 0.00
- 2: C1-O2-C3-O4 -2°; O2-C3-C5-O6 127°; C3-C5-N7-C8 -177°; C5-N7-C8-O9 113°; N7-C8-N10-C11 163° | 0.20
- 3: C1-O2-C3-O4 -2°; O2-C3-C5-O6 43°; C3-C5-N7-C8 33°; C5-N7-C8-O9 38°; N7-C8-N10-C11 -5° | 0.47
- 4: C1-O2-C3-O4 -5°; O2-C3-C5-O6 129°; C3-C5-N7-C8 -177°; C5-N7-C8-O9 126°; N7-C8-N10-C11 -21° | 0.82

### N#Cc1ccc(C(N)=O)s1

- 1: C5-C6-C7-N8 -7°; C6-C7-N8-H13 -16° | 0.00
- 2: C5-C6-C7-N8 -180°; C6-C7-N8-H13 -178° | 0.32

14
N#Cc1ccc(C(N)=O)s1 conformer 1, 0.00 kcal/mol
N -4.483 0.793 0.519
C -3.357 0.546 0.403
C -1.976 0.246 0.262
C -1.307 -0.811 0.833
C 0.062 -0.809 0.488
C 0.396 0.243 -0.329
C 1.694 0.632 -0.932
N 2.777 -0.082 -0.526
O 1.756 1.523 -1.757
S -0.949 1.235 -0.693
H -1.787 -1.543 1.462
H 0.759 -1.564 0.817
H 2.744 -0.646 0.301
H 3.672 0.238 -0.848

14
N#Cc1ccc(C(N)=O)s1 conformer 2, 0.32 kcal/mol
N -3.773 -2.174 -0.824
C -2.854 -1.487 -0.659
C -1.727 -0.649 -0.455
C -1.632 0.697 -0.714
C -0.359 1.213 -0.390
C 0.490 0.258 0.108
C 1.889 0.537 0.529
N 2.610 -0.515 0.992
O 2.343 1.661 0.446
S -0.263 -1.282 0.183
H -2.449 1.273 -1.117
H -0.050 2.240 -0.505
H 3.544 -0.334 1.310
H 2.230 -1.437 1.094